**Reaction thermochemistry (calculated, gas phase, 298.15 K, ±3 kJ/mol)**

reaction	type	ΔH (kJ/mol)
OCNc1cccc(C2CC2)c1 + O[N+](=O)[O-] (nitric acid) ⇌ O=[N+]([O-])c1c(NCO)cccc1C1CC1 + O (water)	nitration of the aromatic ring with nitric acid	-120
OCNc1cccc(C2CC2)c1 ⇌ O=CNc1cccc(C2CC2)c1 + [H][H] (hydrogen)	loss of hydrogen from the alcohol	16
OCNc1cccc(CO)c1 ⇌ O=Cc1cccc(NCO)c1 + [H][H] (hydrogen)	loss of hydrogen from the alcohol	56
OCNc1cccc(CO)c1 + C (methane) ⇌ CO (methanol) + Cc1cccc(NCO)c1	exchange of groups with methane	20